Vibrations (computed, isolated molecules, harmonic):

CC(=O)[C@H]1CCN[C@@H]2CCCCS[C@H]2C1, C12H21NOS

Vibrational wavenumbers, cm⁻¹: 34, 50, 75, 103, 121, 140, 166, 190, 249, 256, 277, 297, 312, 317, 351, 383, 413, 430, 440, 501, 508, 557, 601, 610, 672, 738, 756, 803, 816, 839, 871, 881, 910, 923, 944, 965, 979, 997, 1015, 1027, 1049, 1070, 1091, 1107, 1125, 1137, 1150, 1168, 1183, 1193, 1210, 1218, 1235, 1269, 1276, 1288, 1307, 1320, 1329, 1338, 1359, 1362, 1371, 1377, 1390, 1392, 1398, 1403, 1417, 1426, 1469, 1472, 1478, 1482, 1484, 1490, 1495, 1498, 1503, 1516, 1770, 2937, 2971, 3015, 3025, 3029, 3032, 3033, 3040, 3042, 3044, 3053, 3066, 3076, 3076, 3079, 3080, 3098, 3104, 3112, 3162, 3549
Zero-point energy: 842 kJ/mol
Entropy at 298.15 K (vibrations below 60 cm^-1 counted as 60): 510.8 J/(mol K)
Rotational constants (GHz): 0.974, 0.324, 0.268

CC(=O)[C@H]1CCN[C@@H]2CCCCS[C@@H]2C1, C12H21NOS

Vibrational wavenumbers, cm⁻¹: 54, 72, 94, 123, 141, 164, 193, 244, 246, 252, 288, 310, 318, 338, 365, 393, 421, 426, 470, 483, 524, 570, 647, 660, 681, 711, 763, 790, 802, 815, 846, 868, 881, 925, 939, 956, 973, 984, 1011, 1022, 1046, 1050, 1082, 1096, 1116, 1141, 1157, 1166, 1187, 1206, 1220, 1226, 1242, 1254, 1268, 1290, 1296, 1329, 1336, 1344, 1349, 1369, 1380, 1387, 1391, 1396, 1400, 1404, 1410, 1421, 1461, 1469, 1473, 1475, 1485, 1487, 1492, 1499, 1503, 1515, 1761, 2929, 3001, 3004, 3019, 3024, 3032, 3036, 3042, 3045, 3049, 3061, 3066, 3080, 3080, 3086, 3097, 3101, 3107, 3118, 3160, 3544
Zero-point energy: 844 kJ/mol
Entropy at 298.15 K (vibrations below 60 cm^-1 counted as 60): 497.0 J/(mol K)
Rotational constants (GHz): 0.853, 0.430, 0.334

CC(=O)[C@H]1CCNN1, C5H10N2O

Vibrational wavenumbers, cm⁻¹: 64, 79, 116, 206, 284, 322, 367, 565, 593, 631, 743, 778, 861, 906, 924, 946, 965, 984, 1002, 1043, 1106, 1122, 1144, 1209, 1220, 1247, 1298, 1324, 1360, 1367, 1398, 1454, 1474, 1486, 1497, 1508, 1540, 1773, 3044, 3047, 3056, 3063, 3108, 3117, 3124, 3165, 3488, 3504
Zero-point energy: 410 kJ/mol
Entropy at 298.15 K (vibrations below 60 cm^-1 counted as 60): 371.7 J/(mol K)
Rotational constants (GHz): 4.031, 1.518, 1.345

CC(=O)[C@H]1CCO[C@]2(SCc3cnns3)C[C@H](O)[C@H](S)S[C@H]12, C13H18N2O3S4

Vibrational wavenumbers, cm⁻¹: 21, 32, 44, 54, 68, 76, 86, 105, 144, 151, 169, 174, 194, 218, 233, 234, 261, 272, 287, 293, 297, 304, 323, 355, 380, 391, 417, 467, 485, 508, 512, 543, 558, 573, 589, 618, 638, 661, 676, 684, 728, 748, 766, 776, 807, 836, 864, 866, 880, 884, 893, 899, 924, 951, 961, 985, 998, 1005, 1036, 1077, 1092, 1110, 1123, 1140, 1148, 1162, 1186, 1205, 1215, 1225, 1230, 1250, 1257, 1263, 1278, 1301, 1303, 1305, 1312, 1336, 1345, 1351, 1368, 1383, 1389, 1401, 1430, 1452, 1460, 1468, 1469, 1486, 1490, 1517, 1527, 1770, 2696, 2997, 3044, 3047, 3048, 3053, 3061, 3066, 3067, 3070, 3105, 3111, 3115, 3123, 3127, 3165, 3238, 3742
Zero-point energy: 805 kJ/mol
Entropy at 298.15 K (vibrations below 60 cm^-1 counted as 60): 649.0 J/(mol K)
Rotational constants (GHz): 0.364, 0.152, 0.128

CC(=O)[C@H]1CCO[C@]2(SCc3cnns3)C[C@H](O)[C@H](S)S[C@@H]12, C13H18N2O3S4

Vibrational wavenumbers, cm⁻¹: 26, 33, 42, 52, 73, 85, 92, 102, 132, 142, 155, 163, 168, 193, 208, 217, 265, 275, 293, 296, 297, 309, 322, 355, 363, 385, 404, 426, 454, 478, 528, 539, 550, 569, 583, 611, 620, 646, 682, 689, 728, 739, 743, 763, 796, 839, 860, 887, 892, 896, 910, 916, 918, 946, 1000, 1007, 1025, 1048, 1072, 1085, 1097, 1116, 1120, 1127, 1135, 1144, 1149, 1198, 1210, 1220, 1225, 1249, 1259, 1260, 1270, 1286, 1293, 1295, 1303, 1327, 1335, 1338, 1373, 1390, 1393, 1404, 1410, 1435, 1464, 1478, 1481, 1482, 1488, 1523, 1526, 1753, 2719, 3008, 3009, 3022, 3035, 3041, 3062, 3082, 3088, 3107, 3110, 3118, 3125, 3133, 3157, 3166, 3237, 3777
Zero-point energy: 804 kJ/mol
Entropy at 298.15 K (vibrations below 60 cm^-1 counted as 60): 654.8 J/(mol K)
Rotational constants (GHz): 0.364, 0.145, 0.126

CC(=O)[C@H]1CCO[C@@H]2[C@H]3S[C@@H](Cl)S[C@H]3C[C@@H](C(N)=O)[C@H]21, C13H18ClNO3S2

Vibrational wavenumbers, cm⁻¹: 38, 51, 60, 73, 86, 114, 126, 140, 166, 187, 189, 203, 215, 230, 251, 273, 280, 290, 343, 357, 376, 393, 429, 448, 470, 485, 513, 532, 540, 566, 607, 619, 634, 639, 671, 720, 731, 746, 783, 794, 806, 851, 888, 894, 933, 960, 984, 997, 1009, 1027, 1046, 1066, 1089, 1093, 1119, 1136, 1142, 1150, 1159, 1193, 1212, 1225, 1236, 1241, 1250, 1251, 1254, 1275, 1285, 1312, 1316, 1326, 1330, 1346, 1366, 1386, 1388, 1390, 1400, 1413, 1430, 1436, 1471, 1485, 1488, 1512, 1525, 1630, 1742, 1754, 3005, 3022, 3024, 3034, 3045, 3046, 3060, 3064, 3069, 3073, 3081, 3083, 3123, 3130, 3140, 3163, 3607, 3744
Zero-point energy: 802 kJ/mol
Entropy at 298.15 K (vibrations below 60 cm^-1 counted as 60): 595.5 J/(mol K)
Rotational constants (GHz): 0.431, 0.234, 0.206